## Isomers, computed (gas phase, 298.15 K)

### C10H11NO (±0.9 kJ/mol)

isomer: enthalpy above the lowest of these (kJ/mol)
CC(=O)N/C=C\c1ccccc1: 0
CC(=O)N/C=C/c1ccccc1: 0

### C8H15N3O2 (±2 kJ/mol)

Cc1coc(CCO)c1N(N)CN: 177
NN[C@@]12CCC[C@@H]1CO[C@@H](C=O)N2: 161
CC(=O)NN1C[C@@H](N(C)C)CC1=O: 50
CC(=O)N[C@@H]1CC(=O)N(N(C)C)C1: 34
CN(C)N1CC[C@@H](C(N)=O)CC1=O: 20
CC(=O)NN1CC[C@@H](CN)CC1=O: 0

### C4H7BrO2 (±1.4 kJ/mol)

O=CC[C@@H](O)CBr: 40
CCC(=O)OCBr: 0

### C10H12O (±0.9 kJ/mol)

COC[C@@H]1C=CC2=CC=C[C@H]21: 1
COC[C@@H]1C=CC2=CC=C[C@@H]21: 0

### C13H22ClNO5S (±1.3 kJ/mol)

CO[C@@H]1CC[C@@](C)(N)[C@@]1([C@@H](C(C)=O)[C@@H](Cl)C=O)S(C)(=O)=O: 7
CO[C@@H]1CC[C@@](C)(N)[C@]1([C@@H](C(C)=O)[C@H](Cl)C=O)S(C)(=O)=O: 6
CO[C@@H]1CC[C@@](C)(N)[C@]1([C@H](C(C)=O)[C@H](Cl)C=O)S(C)(=O)=O: 2
CO[C@@H]1CC[C@](C)(N)[C@@]1([C@@H](C(C)=O)[C@@H](Cl)C=O)S(C)(=O)=O: 0

### C15H26N4O3 (±1.3 kJ/mol)

COC(=O)c1cn(C[C@@H](O)[C@H](C)N2CCN(C(C)C)C2)cn1: 1
COC(=O)c1cn(C[C@@H](O)[C@@H](C)N2CCN(C(C)C)C2)cn1: 0

### C7H9N (±0.8 kJ/mol)

C#C[C@@H]1N[C@@H]1C(=C)C: 4
C#C[C@@H]1N[C@H]1C(=C)C: 0

### C14H13FO (±3 kJ/mol)

C=C/C=C(\CC=C)C(=O)c1ccc(F)cc1: 19
C=C/C=C(/C(=C)C)C(=O)c1ccc(F)cc1: 0